Heats of reaction, computed (gas phase, 298.15 K, machine-learned potential, ±0.8 kcal/mol):

reaction	heat of reaction (kcal/mol)	Gibbs energy of reaction (kcal/mol)
CC(=O)CC(O)(O)Cc1ccc(C)cc1 ⇌ CC(=O)CC(O)=Cc1ccc(C)cc1 + O (water)	15.3	3.6
CCCOC(=Cc1ncns1)c1nc(S)sc1O + C=CC=C (1,3-butadiene) ⇌ CCCOC1(c2nc(S)sc2O)CC=CCC1c1ncns1	-32.6	-16.8
O=C(NC(O)F)c1ccccc1 + ClCl (chlorine) ⇌ O=C(NC(O)F)c1ccccc1Cl + Cl (hydrogen chloride)	-26.6	-25.7
CC(=O)c1cc(C=O)nc(C)n1 + O (water) ⇌ CC(=O)c1cc(C(O)O)nc(C)n1	-7.7	3.8
CC(=O)c1c(C)cccc1S + CN (methylamine) ⇌ CN=C(C)c1c(C)cccc1S + O (water)	-5.3	-3.7
C=CCNC=CNC(C)=O + Cl (hydrogen chloride) ⇌ C=CCNC(Cl)CNC(C)=O	-14.6	-4.5
CC(=O)Oc1cc(Cc2ccccc2)[nH]n1 + ClCl (chlorine) ⇌ CC(=O)Oc1cc(Cc2ccccc2Cl)[nH]n1 + Cl (hydrogen chloride)	-30.0	-29.0
CC(=O)Nc1cccc(CN)n1 + ClCl (chlorine) ⇌ CC(=O)Nc1cccc(C(N)Cl)n1 + Cl (hydrogen chloride)	-34.8	-33.7